## Computed electron affinities of radicals (gas phase, 298.15 K, from a machine-learned potential, ±1.8 kJ/mol)

radical	anion	electron affinity (kJ/mol)
O=CO[N]C1CCSC1	O=CO[N-]C1CCSC1	165.2
O=CSC1=CC=N[N]1	O=CSc1ccn[n-]1	335.9
O=CC1=C[N]N=N1	O=Cc1c[n-]nn1	404.2
O=CC1=C[N]C=C1	O=Cc1cc[n-]c1	295.0
O=CC1=C[N]N=C1	O=Cc1cn[n-]c1	366.2
O=CC1=N[N]N=C1	O=Cc1cn[n-]n1	404.2
O=CC1=CN=N[N]1	O=Cc1cnn[n-]1	404.2